Computed bond strengths of NCC(Cl)C=O (isolated molecules, 298.15 K, machine-learned potential, ±0.4 kcal/mol):

bond: radicals formed; bond dissociation enthalpy (kcal/mol)
N-H: [NH]CC(Cl)C=O + [H] (hydrogen atom); 101.9
C-H: NCC(Cl)[C]=O + [H] (hydrogen atom); 90.1
C-H: N[CH]C(Cl)C=O + [H] (hydrogen atom); 89.8
C-H: NC[C](Cl)C=O + [H] (hydrogen atom); 87.1
C-N: [NH2] (amino radical) + [CH2]C(Cl)C=O; 86.9
C-C: NC[CH]Cl + [CH]=O (formyl radical); 80.1
C-Cl: NC[CH]C=O + [Cl] (chlorine atom); 75.3
C-C: [CH2]N + O=C[CH]Cl; 73.5